Computed bond dissociation enthalpies of OCCC(c1ccccc1)C(F)F (gas phase, 298.15 K, ±0.6 kcal/mol)

bond	radicals formed	bond dissociation enthalpy (kcal/mol)
C-C	[CH2]CO + FC(F)[CH]c1ccccc1	81.1
C-C	OCC[CH]c1ccccc1 + F[CH]F	83.2
C-C	[CH2]O + [CH2]C(c1ccccc1)C(F)F	87.6
C-H	OCC[C](c1ccccc1)C(F)F + [H]	90.9
C-O	[OH] + [CH2]CC(c1ccccc1)C(F)F	95.0
C-H	O[CH]CC(c1ccccc1)C(F)F + [H]	95.5
C-H	OC[CH]C(c1ccccc1)C(F)F + [H]	101.0
C-H	OCCC([C](F)F)c1ccccc1 + [H]	101.5
C-C	OCC[CH]C(F)F + [c]1ccccc1	102.4
O-H	[O]CCC(c1ccccc1)C(F)F + [H]	105.1
C-H	OCCC(c1c[c]ccc1)C(F)F + [H]	112.6
C-H	OCCC(c1[c]cccc1)C(F)F + [H]	112.7
C-H	OCCC(c1cc[c]cc1)C(F)F + [H]	112.9
C-F	OCCC([CH]F)c1ccccc1 + [F]	121.2